Bonds broken and formed (calculated, gas phase, 298.15 K, bond dissociation enthalpies in kcal/mol, machine-learned potential, ±0.6 kcal/mol):

COC(=O)c1nc2ccc(N)cc2[nH]1 + chloromethane, CCl → methane, C + COC(=O)c1nc2c(Cl)cc(N)cc2[nH]1; broken H-C in COC(=O)c1nc2ccc(N)cc2[nH]1 114.6, C-Cl in chloromethane, CCl 83.6; formed H-C in methane, C 104.7, C-Cl in COC(=O)c1nc2c(Cl)cc(N)cc2[nH]1 97.5; ΔH 198.2 - 202.2 = -4.0 kcal/mol